**Isomers, computed (isolated molecules, 298.15 K)**

C7H14N2O (±0.009 eV):

isomer: enthalpy above the lowest of these (eV)
O[C@@H]1C[C@@H]2CNCN[C@H]2C1: 0.120
O[C@@H]1C[C@H]2CNCN[C@@H]2C1: 0.105
O[C@@H]1C[C@H]2CNCN[C@H]2C1: 0.030
O[C@@H]1C[C@@H]2CNCN[C@@H]2C1: 0.000

C8H18NO2PSi (±0.01 eV):

CP(C)/C=N\OC(=O)C[Si](C)(C)C: 0.010
CP(C)/C=N/OC(=O)C[Si](C)(C)C: 0.000

C6H9N5O (±0.02 eV):

NN[C@@H]1c2nn[nH]c2C[C@H]1C=O: 0.384
Cc1[nH]nc(C#N)c1OCNN: 0.000

C12H21NO2S2 (±0.012 eV):

CCO[C@@]1(OC[C@H]2CNCS2)CCS[C@H]2C[C@@H]21: 0.905
CCO[C@@]1(OC[C@@H]2CNCS2)CCS[C@H]2C[C@H]21: 0.003
CCO[C@@]1(OC[C@@H]2CNCS2)CCS[C@@H]2C[C@@H]21: 0.000

C11H21N3OS (±0.03 eV):

C=CNN[C@@H]1CC[C@@H]1N[C@@]1(S)CCC[C@H]1O: 0.648
CN(C)[C@@H]1CN[C@@]2(CN)S[C@H]3OC[C@H]3[C@@H]2C1: 0.000

C6H9NO (±0.008 eV):

C[C@@H]1CO[C@H](C#N)C1: 0.013
C[C@@H]1CO[C@@H](C#N)C1: 0.000

C15H28N2O (±0.012 eV):

C1CCC[C@@H](O[C@@]23CCCC[C@@H]2CCN3)NCC1: 0.282
C1CCC[C@@H](O[C@]23CCCC[C@H]2CCN3)NCC1: 0.181
C1CCC[C@@H](O[C@]23CCCC[C@@H]2CCN3)NCC1: 0.063
C1CCC[C@@H](O[C@@]23CCCC[C@H]2CCN3)NCC1: 0.000

C15H29NOS (±0.012 eV):

CN(C)[C@@H]1CCCC[C@@H](S[C@@H]2CCCOCC2)C1: 0.086
CN(C)[C@@H]1CCCC[C@H](S[C@H]2CCCOCC2)C1: 0.056
CN(C)[C@@H]1CCCC[C@@H](S[C@H]2CCCOCC2)C1: 0.026
CN(C)[C@@H]1CCCC[C@H](S[C@@H]2CCCOCC2)C1: 0.000